Calculated positions (bohr), molecules relaxed and distorted. Atoms in the order of the SMILES, hydrogens last

CC(=O)C[C@@H]1O[C@@H]1N

0.0102 hartree higher:
atom x y z
C1 0.214 -0.986 4.414
C2 -0.071 1.654 3.198
O3 -0.589 3.429 4.622
C4 0.234 1.884 0.384
C5 -1.465 0.046 -1.003
O6 -0.675 -2.500 -1.227
C7 -0.787 -0.972 -3.475
N8 1.325 -0.300 -4.913
H9 0.118 -0.825 6.362
H10 -1.308 -2.094 3.705
H11 1.991 -1.747 3.720
H12 2.136 1.460 -0.109
H13 -0.160 3.824 -0.209
H14 -3.447 0.264 -0.600
H15 -2.390 -1.532 -4.737
H16 2.855 0.114 -3.726
H17 1.913 -1.653 -6.100

Relaxed:
atom x y z
C1 0.211 -0.948 4.320
C2 -0.077 1.652 3.203
O3 -0.529 3.489 4.489
C4 0.225 1.884 0.356
C5 -1.465 0.085 -1.051
O6 -0.637 -2.505 -1.250
C7 -0.822 -0.981 -3.507
N8 1.368 -0.300 -4.857
H9 0.174 -0.827 6.366
H10 -1.314 -2.162 3.652
H11 1.963 -1.816 3.672
H12 2.200 1.498 -0.097
H13 -0.207 3.826 -0.172
H14 -3.459 0.268 -0.595
H15 -2.352 -1.556 -4.736
H16 2.843 0.067 -3.710
H17 1.879 -1.672 -6.080

CO[C@@H]1CC1=O

0.1310 hartree higher:
atom x y z
C1 -3.434 -0.208 0.685
O2 -0.720 -1.296 1.041
C3 0.573 -0.756 -0.904
C4 3.159 -0.386 0.231
C5 1.645 1.923 -0.418
O6 1.643 3.968 -0.189
H7 -4.834 -1.455 2.030
H8 -4.159 -1.070 -0.955
H9 -3.557 1.556 0.929
H10 0.189 -1.182 -2.761
H11 4.068 -0.762 1.861
H12 4.855 -0.509 -1.457

Relaxed:
atom x y z
C1 -3.438 -0.550 0.687
O2 -0.943 -1.490 0.998
C3 0.678 -0.520 -0.817
C4 3.473 -0.189 0.005
C5 1.802 1.999 -0.389
O6 1.498 4.231 -0.184
H7 -4.567 -1.364 2.192
H8 -4.214 -1.121 -1.138
H9 -3.468 1.508 0.823
H10 0.369 -1.173 -2.740
H11 3.911 -0.673 1.943
H12 4.899 -0.659 -1.380

O=CC[C@@H](O)[C@@H](O)C1CC1

0.0496 hartree higher:
atom x y z
O1 2.171 5.630 3.529
C2 0.856 5.037 1.984
C3 -0.093 2.874 0.723
C4 1.394 0.658 1.784
O5 1.148 0.525 4.453
C6 0.452 -1.886 0.822
O7 -2.075 -2.283 1.614
C8 0.584 -2.122 -2.008
C9 -0.894 -4.150 -3.323
C10 -1.632 -1.424 -3.642
H11 -0.225 7.049 0.968
H12 0.108 2.989 -1.329
H13 -2.115 2.619 1.084
H14 3.387 0.862 1.262
H15 1.798 2.093 5.112
H16 1.674 -3.323 1.673
H17 -2.084 -2.004 3.410
H18 2.440 -1.726 -2.771
H19 -2.113 -5.295 -2.157
H20 -0.015 -5.104 -4.895
H21 -3.332 -0.821 -2.691
H22 -1.252 -0.528 -5.433

Relaxed:
atom x y z
O1 2.171 5.630 3.529
C2 0.674 5.372 1.815
C3 -0.093 2.874 0.723
C4 1.394 0.658 1.784
O5 1.148 0.525 4.453
C6 0.452 -1.886 0.822
O7 -2.075 -2.283 1.614
C8 0.584 -2.122 -2.008
C9 -0.894 -4.150 -3.323
C10 -1.632 -1.424 -3.642
H11 -0.225 7.049 0.968
H12 0.108 2.989 -1.329
H13 -2.115 2.619 1.084
H14 3.387 0.862 1.262
H15 1.798 2.093 5.112
H16 1.674 -3.323 1.673
H17 -2.084 -2.004 3.410
H18 2.440 -1.726 -2.771
H19 -2.113 -5.295 -2.157
H20 -0.015 -5.104 -4.895
H21 -3.332 -0.821 -2.691
H22 -1.252 -0.528 -5.433

[SiH3]COCc1ccc(Cl)cc1

0.0119 hartree higher:
atom x y z
Si1 2.665 -6.166 1.119
C2 0.551 -3.415 1.879
O3 -1.363 -3.330 -0.115
C4 -2.923 -1.258 0.091
C5 -1.652 1.168 -0.497
C6 -1.786 3.259 1.239
C7 -0.608 5.524 0.626
C8 0.770 5.749 -1.496
Cl9 2.333 8.544 -2.248
C10 1.003 3.624 -3.210
C11 -0.187 1.377 -2.644
H12 1.235 -8.597 0.983
H13 4.512 -6.410 3.174
H14 4.081 -5.771 -1.223
H15 1.627 -1.697 1.810
H16 -0.424 -3.626 3.710
H17 -3.822 -1.209 1.972
H18 -4.430 -1.625 -1.291
H19 -2.933 3.112 2.903
H20 -0.681 7.092 1.885
H21 2.165 3.869 -4.895
H22 -0.074 -0.205 -3.823

Relaxed:
atom x y z
Si1 2.689 -6.193 1.155
C2 0.526 -3.454 1.811
O3 -1.336 -3.377 -0.127
C4 -2.966 -1.269 0.107
C5 -1.653 1.195 -0.453
C6 -1.839 3.247 1.178
C7 -0.620 5.518 0.643
C8 0.809 5.703 -1.545
Cl9 2.363 8.503 -2.221
C10 1.029 3.675 -3.201
C11 -0.208 1.433 -2.645
H12 1.226 -8.555 0.959
H13 4.509 -6.399 3.262
H14 4.077 -5.754 -1.221
H15 1.617 -1.693 1.859
H16 -0.380 -3.656 3.666
H17 -3.786 -1.213 2.008
H18 -4.487 -1.599 -1.242
H19 -2.937 3.078 2.896
H20 -0.757 7.110 1.909
H21 2.160 3.863 -4.890
H22 -0.032 -0.167 -3.906

CS(=O)(=O)/C=C(/O)CCN

0.0191 hartree higher:
atom x y z
C1 -2.726 -0.867 -5.558
S2 -3.716 -0.798 -2.402
O3 -5.956 -2.486 -2.229
O4 -3.883 1.732 -1.599
C5 -1.334 -2.360 -0.651
C6 0.531 -1.256 0.601
O7 2.132 -2.888 1.743
C8 1.214 1.390 0.801
C9 1.638 2.197 3.451
N10 3.979 0.981 4.444
H11 -4.190 -0.187 -6.645
H12 -2.337 -2.828 -6.134
H13 -0.963 0.227 -5.715
H14 -1.549 -4.454 -0.658
H15 3.253 -1.809 2.839
H16 -0.431 2.536 0.007
H17 2.831 1.801 -0.327
H18 0.123 1.640 4.683
H19 1.765 4.341 3.621
H20 4.136 1.261 6.283
H21 5.508 1.887 3.649

Relaxed:
atom x y z
C1 -2.687 -0.928 -5.541
S2 -3.747 -0.876 -2.373
O3 -5.933 -2.469 -2.238
O4 -3.945 1.734 -1.649
C5 -1.372 -2.389 -0.704
C6 0.568 -1.320 0.549
O7 2.190 -2.879 1.726
C8 1.156 1.450 0.762
C9 1.657 2.249 3.486
N10 3.992 1.054 4.415
H11 -4.207 -0.130 -6.672
H12 -2.327 -2.873 -6.092
H13 -0.988 0.213 -5.699
H14 -1.560 -4.424 -0.698
H15 3.260 -1.846 2.844
H16 -0.388 2.548 -0.019
H17 2.852 1.827 -0.361
H18 0.103 1.619 4.684
H19 1.725 4.309 3.588
H20 4.129 1.202 6.315
H21 5.523 1.929 3.674

CC(C)[C@@H](C)N=[N+]=[N-]

0.0218 hartree higher:
atom x y z
C1 0.490 3.764 -0.399
C2 1.051 1.121 0.627
C3 3.696 0.173 -0.112
C4 -0.939 -0.732 -0.219
C5 -0.633 -3.499 0.567
N6 -3.417 0.173 0.870
N7 -5.302 -0.829 -0.151
N8 -7.169 -1.783 -0.811
H9 -1.265 4.238 0.285
H10 0.618 3.701 -2.460
H11 1.894 5.075 0.283
H12 0.954 1.180 2.680
H13 5.038 1.594 0.251
H14 4.077 -1.565 0.723
H15 3.753 -0.074 -2.336
H16 -1.053 -0.555 -2.243
H17 -2.187 -4.608 0.045
H18 -0.215 -3.398 2.681
H19 0.907 -4.500 -0.390

Relaxed:
atom x y z
C1 0.526 3.752 -0.384
C2 1.034 1.100 0.614
C3 3.635 0.198 -0.233
C4 -1.029 -0.725 -0.237
C5 -0.616 -3.437 0.614
N6 -3.447 0.248 0.818
N7 -5.336 -0.809 -0.031
N8 -7.190 -1.662 -0.697
H9 -1.326 4.427 0.199
H10 0.597 3.764 -2.447
H11 1.949 5.071 0.302
H12 0.980 1.145 2.680
H13 5.060 1.607 0.238
H14 4.182 -1.570 0.665
H15 3.680 -0.078 -2.278
H16 -1.148 -0.655 -2.304
H17 -2.241 -4.604 0.130
H18 -0.345 -3.511 2.654
H19 1.032 -4.251 -0.307

CC(C)(C)C=C=CCCl

0.0155 hartree higher:
atom x y z
C1 -0.075 -2.958 0.047
C2 -1.165 -0.951 -1.561
C3 -3.900 -1.565 -2.325
C4 0.353 -0.871 -4.102
C5 -0.953 1.683 -0.417
C6 -0.146 2.161 1.796
C7 0.963 2.567 4.041
C8 3.666 3.174 4.264
Cl9 5.359 0.734 5.971
H10 -1.217 -3.089 1.855
H11 1.891 -2.595 0.534
H12 -0.165 -4.813 -0.819
H13 -4.986 -1.588 -0.542
H14 -4.671 -0.046 -3.583
H15 -4.068 -3.407 -3.287
H16 0.280 -2.574 -5.094
H17 2.372 -0.429 -3.669
H18 -0.335 0.689 -5.397
H19 -1.867 3.232 -1.441
H20 -0.229 2.424 5.723
H21 3.975 4.955 5.416
H22 4.578 3.354 2.383

Relaxed:
atom x y z
C1 -0.063 -2.973 0.092
C2 -1.132 -0.942 -1.646
C3 -3.887 -1.542 -2.281
C4 0.412 -0.832 -4.088
C5 -1.034 1.639 -0.413
C6 -0.076 2.117 1.811
C7 0.950 2.568 4.020
C8 3.680 3.215 4.297
Cl9 5.331 0.770 5.985
H10 -1.152 -3.104 1.835
H11 1.893 -2.567 0.596
H12 -0.124 -4.804 -0.851
H13 -5.029 -1.641 -0.570
H14 -4.692 -0.099 -3.514
H15 -4.013 -3.357 -3.253
H16 0.300 -2.634 -5.083
H17 2.392 -0.433 -3.685
H18 -0.301 0.640 -5.346
H19 -1.824 3.194 -1.496
H20 -0.174 2.462 5.727
H21 3.957 4.926 5.394
H22 4.593 3.397 2.471

O=C(Cc1ccc(F)cc1)NC[N+](=O)[O-]

0.0255 hartree higher:
atom x y z
O1 -5.655 -1.475 -0.713
C2 -3.490 -0.759 -0.902
C3 -2.772 2.014 -0.699
C4 -0.034 2.546 -0.165
C5 1.529 3.621 -1.991
C6 4.223 4.172 -1.671
C7 5.027 3.418 0.836
F8 7.479 3.835 1.323
C9 3.538 2.341 2.699
C10 1.002 1.913 2.181
N11 -1.541 -2.411 -1.402
C12 -1.986 -5.017 -1.150
N13 -1.980 -5.870 1.613
O14 -1.498 -4.321 3.242
O15 -2.446 -8.098 1.948
H16 -3.349 2.899 -2.470
H17 -3.986 2.787 0.772
H18 0.755 4.122 -3.815
H19 5.302 4.911 -2.902
H20 4.361 1.856 4.502
H21 -0.182 1.049 3.609
H22 0.228 -1.768 -1.127
H23 -0.532 -6.153 -2.044
H24 -3.849 -5.522 -1.838

Relaxed:
atom x y z
O1 -5.655 -1.475 -0.713
C2 -3.490 -0.759 -0.902
C3 -2.772 2.014 -0.699
C4 -0.034 2.546 -0.165
C5 1.529 3.621 -1.991
C6 4.075 4.072 -1.504
C7 5.027 3.418 0.836
F8 7.479 3.835 1.323
C9 3.538 2.341 2.699
C10 1.002 1.913 2.181
N11 -1.541 -2.411 -1.402
C12 -1.986 -5.017 -1.150
N13 -1.980 -5.870 1.613
O14 -1.498 -4.321 3.242
O15 -2.446 -8.098 1.948
H16 -3.349 2.899 -2.470
H17 -3.986 2.787 0.772
H18 0.755 4.122 -3.815
H19 5.302 4.911 -2.902
H20 4.361 1.856 4.502
H21 -0.182 1.049 3.609
H22 0.228 -1.768 -1.127
H23 -0.532 -6.153 -2.044
H24 -3.849 -5.522 -1.838